Tautomers (computed, gas phase, 298.15 K, ±0.4 kcal/mol)

tautomer A	tautomer B	ΔH (A to B) (kcal/mol)	ΔG (A to B) (kcal/mol)	B at equilibrium (%)
CCN1CC(N)C=C1O	CCN1CC(N)CC1=O	-26.9	-27.2	>99